## Conformers, calculated (gas phase, atoms numbered as in the SMILES, hydrogens last, from a machine-learned potential, ±0.4 kJ/mol)

### CC(C)[C@H](C=O)/C=C\c1ccc(Cl)cc1

conformer: shape, energy above the lowest (kJ/mol)
1: C1-C2-C4-C5 -58°; C2-C4-C5-O6 129°; C2-C4-C7-C8 -137°; C7-C8-C9-C10 -38°, 0.0
2: C1-C2-C4-C5 -63°; C2-C4-C5-O6 -20°; C2-C4-C7-C8 -126°; C7-C8-C9-C10 -47°, 5.5
3: C1-C2-C4-C5 -64°; C2-C4-C5-O6 -19°; C2-C4-C7-C8 -133°; C7-C8-C9-C10 -133°, 6.3
4: C1-C2-C4-C5 -168°; C2-C4-C5-O6 -126°; C2-C4-C7-C8 -105°; C7-C8-C9-C10 -55°, 6.8
5: C1-C2-C4-C5 -166°; C2-C4-C5-O6 -123°; C2-C4-C7-C8 -100°; C7-C8-C9-C10 -54°, 6.8

### CN(CS)C(=O)CC=O

1: C1-N2-C3-S4 -82°; N2-C3-S4-H15 -72°; C1-N2-C5-O6 162°; N2-C5-C7-C8 86°; C5-C7-C8-O9 -120°, 0.0
2: C1-N2-C3-S4 -79°; N2-C3-S4-H15 -73°; C1-N2-C5-O6 163°; N2-C5-C7-C8 -172°; C5-C7-C8-O9 134°, 2.4
3: C1-N2-C3-S4 -79°; N2-C3-S4-H15 -72°; C1-N2-C5-O6 163°; N2-C5-C7-C8 -170°; C5-C7-C8-O9 -133°, 2.5
4: C1-N2-C3-S4 -87°; N2-C3-S4-H15 -72°; C1-N2-C5-O6 172°; N2-C5-C7-C8 -66°; C5-C7-C8-O9 14°, 4.3
5: C1-N2-C3-S4 -66°; N2-C3-S4-H15 -86°; C1-N2-C5-O6 -1°; N2-C5-C7-C8 -86°; C5-C7-C8-O9 110°, 4.9

### NCCOC(=O)[C@H]1CCNCO1

1: H13-N1-C2-C3 -62°; N1-C2-C3-O4 -60°; C2-C3-O4-C5 178°; C3-O4-C5-O6 2°; O4-C5-C7-C8 -96°; C5 on C7 equatorial, 0.0
2: H13-N1-C2-C3 -55°; N1-C2-C3-O4 60°; C2-C3-O4-C5 -175°; C3-O4-C5-O6 -3°; O4-C5-C7-C8 -164°; C5 on C7 equatorial, 0.1
3: H13-N1-C2-C3 62°; N1-C2-C3-O4 -64°; C2-C3-O4-C5 -88°; C3-O4-C5-O6 1°; O4-C5-C7-C8 70°; C5 on C7 equatorial, 2.8
4: H13-N1-C2-C3 -57°; N1-C2-C3-O4 60°; C2-C3-O4-C5 84°; C3-O4-C5-O6 2°; O4-C5-C7-C8 67°; C5 on C7 equatorial, 3.3
5: H13-N1-C2-C3 -61°; N1-C2-C3-O4 -177°; C2-C3-O4-C5 -82°; C3-O4-C5-O6 -3°; O4-C5-C7-C8 -164°; C5 on C7 equatorial, 5.5

### CC(=O)NCC(=O)O/N=C/c1ccc(C)cc1

1: C1-C2-N4-C5 -179°; C2-N4-C5-C6 179°; N4-C5-C6-O7 0°; C5-C6-O8-N9 0°; C6-O8-N9-C10 -179°, 0.0
2: C1-C2-N4-C5 -178°; C2-N4-C5-C6 179°; N4-C5-C6-O7 0°; C5-C6-O8-N9 180°; C6-O8-N9-C10 179°, 2.5
3: C1-C2-N4-C5 165°; C2-N4-C5-C6 -90°; N4-C5-C6-O7 -4°; C5-C6-O8-N9 1°; C6-O8-N9-C10 -177°, 6.2

### CC(=O)NCC(=O)O/N=C\c1ccc(C)cc1

1: C1-C2-N4-C5 -180°; C2-N4-C5-C6 179°; N4-C5-C6-O7 1°; C5-C6-O8-N9 -1°; C6-O8-N9-C10 178°, 0.0
2: C1-C2-N4-C5 -178°; C2-N4-C5-C6 173°; N4-C5-C6-O7 1°; C5-C6-O8-N9 -179°; C6-O8-N9-C10 180°, 4.9
3: C1-C2-N4-C5 177°; C2-N4-C5-C6 -170°; N4-C5-C6-O7 -1°; C5-C6-O8-N9 178°; C6-O8-N9-C10 176°, 5.0
4: C1-C2-N4-C5 170°; C2-N4-C5-C6 -93°; N4-C5-C6-O7 -154°; C5-C6-O8-N9 -176°; C6-O8-N9-C10 -168°, 6.3

### Cc1ccnc(N(C#N)C(=O)CN(C)c2cccnc2)n1

1: N5-C6-N7-C8 36°; C6-N7-C10-O11 -171°; N7-C10-C12-N13 44°; C10-C12-N13-C14 69°; C12-N13-C15-C16 -18°, 0.0
2: N5-C6-N7-C8 161°; C6-N7-C10-O11 174°; N7-C10-C12-N13 -163°; C10-C12-N13-C14 -79°; C12-N13-C15-C16 -162°, 6.1
3: N5-C6-N7-C8 -31°; C6-N7-C10-O11 -12°; N7-C10-C12-N13 -43°; C10-C12-N13-C14 132°; C12-N13-C15-C16 15°, 6.2
4: N5-C6-N7-C8 161°; C6-N7-C10-O11 171°; N7-C10-C12-N13 -161°; C10-C12-N13-C14 -81°; C12-N13-C15-C16 16°, 6.9
5: N5-C6-N7-C8 38°; C6-N7-C10-O11 -163°; N7-C10-C12-N13 37°; C10-C12-N13-C14 -157°; C12-N13-C15-C16 -171°, 12.6